## Tautomers (calculated, gas phase, 298.15 K, ±2 kJ/mol)

tautomer A: tautomer B; ΔH (A to B) (kJ/mol); ΔG (A to B) (kJ/mol)
C#CC1=C(C(C)=O)CC(=N)O1: C#Cc1oc(N)cc1C(C)=O; -20; -20
C#CC1=C(C(=C)O)CC(=N)O1: C#Cc1oc(N)cc1C(C)=O; -66; -68
C#Cc1oc(N)cc1C(=C)O: C#Cc1oc(N)cc1C(C)=O; -50; -52
C=Cc1cc(N=C(C)O)c(S(C)(=O)=O)o1: C=Cc1cc(NC(C)=O)c(S(C)(=O)=O)o1; -55; -57
C=Cc1cc(NC(=C)O)c(S(C)(=O)=O)o1: C=Cc1cc(NC(C)=O)c(S(C)(=O)=O)o1; -107; -110
C=Cc1cc(OC(=C)O)c(C(=N)O)o1: C=Cc1cc(OC(C)=O)c(C(N)=O)o1; -160; -166
C=Cc1cc(OC(=C)O)c(C(N)=O)o1: C=Cc1cc(OC(C)=O)c(C(N)=O)o1; -93; -98
C=Cc1cc(OC(C)=O)c(C(=N)O)o1: C=Cc1cc(OC(C)=O)c(C(N)=O)o1; -56; -56
C=CC1=CC(=[N+]([O-])O)C(=N)O1: C=Cc1cc([N+](=O)[O-])c(N)o1; -41; -44
CC=C1C=C([N+](=O)[O-])C(=N)O1: C=Cc1cc([N+](=O)[O-])c(N)o1; -33; -31
C=CC1=CC([N+](=O)[O-])C(=N)O1: C=Cc1cc([N+](=O)[O-])c(N)o1; -53; -51
C=Cc1oc(C(=N)O)cc1C(F)(F)F: C=Cc1oc(C(N)=O)cc1C(F)(F)F; -48; -51
C=CC1OC(=N)C=C1O: C=Cc1oc(N)cc1O; -6; -7
C=CC1=C(O)CC(=N)O1: C=Cc1oc(N)cc1O; -14; -15
C=CC1OC(=N)CC1=O: C=Cc1oc(N)cc1O; 17; 17
CC=C1OC(=N)CC1=O: C=Cc1oc(N)cc1O; 47; 49
C=Cc1oc(OC(=C)O)cc1N: C=Cc1oc(OC(C)=O)cc1N; -111; -112
C=C(O)Nc1cc(Br)oc1Br: CC(=O)Nc1cc(Br)oc1Br; -102; -105
CC(O)=Nc1cc(Br)oc1Br: CC(=O)Nc1cc(Br)oc1Br; -41; -45